Reaction enthalpies from bond strengths (calculated, isolated molecules, 298.15 K, bond dissociation enthalpies in kcal/mol, machine-learned potential, ±0.6 kcal/mol)

C=CC(OC(C)=O)OC(=O)CC(N)=O + bromine, BrBr → CC(=O)OBr + C=CC(Br)OC(=O)CC(N)=O
Broken: O-C in C=CC(OC(C)=O)OC(=O)CC(N)=O 75.5, Br-Br in bromine, BrBr 46.0
Formed: O-Br in CC(=O)OBr 42.5, C-Br in C=CC(Br)OC(=O)CC(N)=O 53.8
ΔH = 121.5 - 96.3 = 25.2 kcal/mol